Computed geometry of c1cc([C@@H]2CCCO2)ccn1, C9H11NO (gas phase, Å, at the energy minimum)

22
C9H11NO
H 3.194 0.909 1.012
H 0.015 -1.090 1.808
C 0.942 -0.679 1.415
C 2.180 1.185 0.710
H -0.092 1.560 -1.430
H 1.379 -1.548 -0.537
C 1.168 0.787 1.769
H -1.133 -2.393 -0.150
H -3.392 -2.006 -1.075
C -1.372 -1.444 -0.614
H -2.412 1.784 -2.297
C 0.958 -0.631 -0.118
C -0.800 0.752 -1.321
C -2.640 -1.230 -1.134
H 2.164 2.244 0.462
H 1.775 -1.285 1.773
C -0.421 -0.429 -0.700
H 1.535 0.935 2.782
O 1.821 0.448 -0.462
H 0.245 1.353 1.643
C -2.098 0.869 -1.811
N -3.018 -0.092 -1.727

Rotational constants (GHz): 2.692, 0.739, 0.664